Calculated reaction enthalpies from bond strengths (gas phase, 298.15 K, bond dissociation enthalpies in kcal/mol, from a machine-learned potential, ±0.5 kcal/mol)

CN(C)C1CCCC1CN + chlorine (ClCl) -> CN(C)C1(Cl)CCCC1CN + hydrogen chloride (Cl): ΔH -37.2 kcal/mol
  broken: C-H in CN(C)C1CCCC1CN 89.9, Cl-Cl in chlorine (ClCl) 57.8
  formed: C-Cl in CN(C)C1(Cl)CCCC1CN 81.9, H-Cl in hydrogen chloride (Cl) 103.0

COc1ccc(N)[nH]1 + hydrogen fluoride (F) -> NF + COc1ccc[nH]1: ΔH 54.9 kcal/mol
  broken: N-C in COc1ccc(N)[nH]1 108.4, F-H in hydrogen fluoride (F) 136.3
  formed: N-F in NF 69.7, C-H in COc1ccc[nH]1 120.1

CCc1c[nH]c(C)n1 + chlorine (ClCl) -> Cc1nc(C(C)Cl)c[nH]1 + hydrogen chloride (Cl): ΔH -30.9 kcal/mol
  broken: C-H in CCc1c[nH]c(C)n1 88.2, Cl-Cl in chlorine (ClCl) 57.8
  formed: C-Cl in Cc1nc(C(C)Cl)c[nH]1 73.9, H-Cl in hydrogen chloride (Cl) 103.0